## Computed enthalpies of homolysis (isolated molecules, 298.15 K, from a machine-learned potential, ±1.8 kJ/mol)

### C=C(O)CCCO

bond: radicals formed; enthalpy of homolysis (kJ/mol)
C-O: C=[C]CCCO + hydroxyl radical ([OH]); 462.3
C-C: C=[C]O + [CH2]CCO; 431.6
C-C: [CH2]C(=C)O + [CH2]CO; 329.5
C-C: [CH2]CC(=C)O + [CH2]O; 368.5
C-O: [CH2]CCC(=C)O + hydroxyl radical ([OH]); 398.2
C-H: [CH]=C(O)CCCO + hydrogen atom ([H]); 476.5
O-H: C=C([O])CCCO + hydrogen atom ([H]); 353.5
C-H: C=C(O)[CH]CCO + hydrogen atom ([H]); 359.4
C-H: C=C(O)C[CH]CO + hydrogen atom ([H]); 412.7
C-H: C=C(O)CC[CH]O + hydrogen atom ([H]); 401.3
O-H: C=C(O)CCC[O] + hydrogen atom ([H]); 441.1

### C=C(O)CCCl

C-O: C=[C]CCCl + hydroxyl radical ([OH]); 460.2
C-C: C=[C]O + [CH2]CCl; 424.3
C-C: [CH2]C(=C)O + [CH2]Cl; 320.0
C-Cl: [CH2]CC(=C)O + chlorine atom ([Cl]); 356.2
C-H: [CH]=C(O)CCCl + hydrogen atom ([H]); 475.3
O-H: C=C([O])CCCl + hydrogen atom ([H]); 354.7
C-H: C=C(O)[CH]CCl + hydrogen atom ([H]); 371.8
C-H: C=C(O)C[CH]Cl + hydrogen atom ([H]); 410.9